A relaxed molecule: calculated positions (Å); atoms in the order of the SMILES, hydrogens last

**CC#CC[C@H](N=O)c1ccc(C#N)cc1**

C1: at (3.25, 2.10, 0.37)
C2: at (1.84, 1.99, 0.73)
C3: at (0.68, 1.90, 1.04)
C4: at (-0.73, 1.76, 1.37)
C5: at (-1.51, 1.16, 0.20)
N6: at (-2.93, 1.03, 0.67)
O7: at (-3.69, 1.75, 0.08)
C8: at (-1.03, -0.20, -0.20)
C9: at (-0.44, -0.40, -1.44)
C10: at (0.04, -1.65, -1.81)
C11: at (-0.07, -2.72, -0.92)
C12: at (0.42, -4.01, -1.29)
N13: at (0.83, -5.05, -1.59)
C14: at (-0.67, -2.54, 0.32)
C15: at (-1.15, -1.28, 0.68)
H16: at (3.88, 2.08, 1.26)
H17: at (3.55, 1.27, -0.27)
H18: at (3.45, 3.02, -0.17)
H19: at (-1.16, 2.73, 1.63)
H20: at (-0.85, 1.11, 2.24)
H21: at (-1.50, 1.84, -0.66)
H22: at (-0.35, 0.43, -2.13)
H23: at (0.51, -1.80, -2.77)
H24: at (-0.77, -3.37, 1.00)
H25: at (-1.61, -1.14, 1.65)

Angles: C1–C2–C3 179°, C2–C3–C4 178°, C3–C4–C5 111°, C4–C5–N6 106°, C4–C5–C8 113°, N6–C5–C8 108°, C5–N6–O7 113°, C5–C8–C9 120°, C5–C8–C15 120°, C9–C8–C15 119°, C8–C9–C10 121°, C9–C10–C11 120°, C10–C11–C12 120°, C10–C11–C14 120°, C12–C11–C14 120°, C11–C12–N13 179°, C11–C14–C15 120°, C8–C15–C14 120°

C5 [C@H]: H21, N6, C8 anticlockwise seen from C4